Calculated vibrations (isolated molecules, harmonic)

O=C(CN1CC1)c1cnc(C(=O)Oc2ccc3nn[nH]c3c2)[nH]1, C14H12N6O3:

Vibrational wavenumbers, cm⁻¹: 13, 23, 34, 49, 53, 70, 90, 95, 141, 152, 183, 194, 245, 250, 280, 334, 342, 368, 380, 421, 438, 453, 479, 504, 517, 557, 593, 628, 646, 648, 664, 688, 696, 766, 782, 787, 790, 813, 822, 830, 843, 847, 893, 900, 909, 966, 968, 982, 995, 1008, 1012, 1041, 1044, 1059, 1105, 1118, 1134, 1140, 1150, 1183, 1188, 1194, 1208, 1242, 1266, 1283, 1288, 1295, 1314, 1325, 1336, 1362, 1398, 1417, 1426, 1462, 1476, 1486, 1497, 1513, 1528, 1546, 1572, 1641, 1680, 1732, 1785, 3008, 3068, 3127, 3132, 3213, 3219, 3223, 3226, 3235, 3270, 3510, 3682
Zero-point energy: 163.7 kcal/mol
Entropy at 298.15 K (vibrations below 60 cm^-1 counted as 60): 598.5 J/(mol K)
Rotational constants (GHz): 0.747, 0.094, 0.087

O=C(C/N=C/c1ccc2ncncc2c1)Sc1nccnn1, C14H10N6OS:

Vibrational wavenumbers, cm⁻¹: 18, 23, 35, 40, 53, 80, 90, 139, 168, 185, 198, 225, 254, 294, 324, 338, 367, 376, 405, 423, 456, 482, 486, 520, 528, 530, 564, 624, 637, 648, 662, 670, 784, 792, 801, 803, 810, 867, 875, 892, 907, 948, 957, 975, 998, 1003, 1009, 1011, 1015, 1056, 1076, 1094, 1104, 1112, 1156, 1157, 1192, 1232, 1233, 1254, 1269, 1294, 1336, 1346, 1356, 1387, 1400, 1418, 1418, 1451, 1460, 1466, 1530, 1564, 1578, 1612, 1620, 1671, 1696, 1757, 3019, 3028, 3094, 3149, 3165, 3184, 3194, 3200, 3210, 3213
Zero-point energy: 143.0 kcal/mol
Entropy at 298.15 K (vibrations below 60 cm^-1 counted as 60): 578.7 J/(mol K)
Rotational constants (GHz): 0.642, 0.148, 0.140

O=C(C/N=C\c1ccc2ncncc2c1)Sc1nccnn1, C14H10N6OS:

Vibrational wavenumbers, cm⁻¹: 11, 29, 39, 56, 74, 84, 96, 138, 160, 179, 188, 236, 262, 300, 331, 369, 375, 394, 404, 417, 475, 478, 483, 492, 514, 534, 620, 630, 640, 650, 677, 712, 775, 784, 793, 801, 811, 868, 872, 892, 896, 934, 954, 968, 982, 999, 1001, 1004, 1008, 1008, 1056, 1094, 1097, 1108, 1159, 1165, 1181, 1223, 1230, 1251, 1270, 1293, 1338, 1348, 1360, 1378, 1397, 1412, 1414, 1443, 1460, 1502, 1530, 1564, 1580, 1608, 1617, 1667, 1689, 1782, 3083, 3108, 3152, 3156, 3171, 3180, 3186, 3189, 3214, 3215
Zero-point energy: 143.3 kcal/mol
Entropy at 298.15 K (vibrations below 60 cm^-1 counted as 60): 572.6 J/(mol K)
Rotational constants (GHz): 0.495, 0.242, 0.205

O=C(CN[C@H]1CCc2ccc3cnccc3c2C1)[C@H]1C[C@H]1S, C18H20N2OS:

Vibrational wavenumbers, cm⁻¹: 26, 38, 40, 50, 76, 98, 139, 169, 177, 192, 212, 236, 257, 281, 286, 310, 342, 362, 366, 386, 408, 419, 445, 494, 501, 534, 538, 551, 573, 594, 609, 637, 658, 688, 698, 748, 767, 784, 797, 816, 822, 838, 848, 867, 877, 894, 909, 923, 948, 952, 963, 981, 990, 993, 1008, 1036, 1063, 1066, 1088, 1094, 1112, 1128, 1132, 1135, 1152, 1167, 1189, 1193, 1200, 1212, 1224, 1246, 1246, 1277, 1293, 1300, 1324, 1346, 1351, 1357, 1370, 1384, 1398, 1404, 1412, 1420, 1429, 1446, 1454, 1476, 1478, 1481, 1492, 1507, 1511, 1528, 1622, 1629, 1667, 1730, 2695, 2955, 2999, 3020, 3032, 3037, 3058, 3070, 3080, 3084, 3139, 3144, 3168, 3178, 3186, 3188, 3209, 3216, 3239, 3544
Zero-point energy: 217.5 kcal/mol
Entropy at 298.15 K (vibrations below 60 cm^-1 counted as 60): 584.9 J/(mol K)
Rotational constants (GHz): 0.323, 0.279, 0.181

O=C(CN[C@H]1CCc2ccc3cnccc3c2C1)[C@H]1C[C@@H]1S, C18H20N2OS:

Vibrational wavenumbers, cm⁻¹: 12, 21, 36, 44, 77, 94, 122, 144, 157, 164, 192, 225, 228, 245, 285, 297, 302, 321, 353, 386, 405, 412, 422, 474, 500, 506, 537, 542, 557, 563, 653, 662, 677, 693, 720, 761, 783, 794, 816, 830, 848, 853, 865, 872, 883, 894, 921, 927, 951, 980, 983, 992, 999, 1013, 1020, 1058, 1061, 1077, 1092, 1094, 1109, 1115, 1121, 1147, 1149, 1161, 1176, 1192, 1198, 1224, 1232, 1246, 1252, 1270, 1287, 1291, 1297, 1317, 1345, 1353, 1356, 1378, 1389, 1407, 1419, 1421, 1429, 1446, 1462, 1476, 1480, 1485, 1501, 1507, 1526, 1528, 1622, 1629, 1667, 1754, 2696, 2951, 3020, 3021, 3024, 3031, 3064, 3071, 3078, 3083, 3144, 3150, 3169, 3182, 3182, 3189, 3189, 3209, 3251, 3507
Zero-point energy: 217.2 kcal/mol
Entropy at 298.15 K (vibrations below 60 cm^-1 counted as 60): 600.1 J/(mol K)
Rotational constants (GHz): 0.405, 0.116, 0.102

O=C(CN[C@H]1CCc2ccc3cnccc3c2C1)[C@@H]1C[C@H]1S, C18H20N2OS:

Vibrational wavenumbers, cm⁻¹: 17, 27, 31, 56, 63, 94, 120, 138, 149, 164, 194, 215, 222, 253, 279, 296, 304, 340, 362, 384, 406, 420, 445, 480, 492, 509, 537, 543, 553, 578, 648, 658, 665, 694, 728, 761, 783, 784, 804, 817, 830, 843, 854, 880, 886, 907, 927, 946, 950, 979, 980, 993, 1000, 1003, 1015, 1049, 1062, 1071, 1085, 1096, 1115, 1122, 1137, 1147, 1152, 1171, 1183, 1193, 1198, 1223, 1226, 1246, 1253, 1270, 1285, 1298, 1303, 1318, 1338, 1342, 1363, 1378, 1399, 1406, 1418, 1422, 1431, 1447, 1468, 1471, 1482, 1489, 1501, 1503, 1509, 1529, 1623, 1630, 1668, 1754, 2695, 2924, 3001, 3015, 3020, 3031, 3067, 3071, 3078, 3082, 3143, 3144, 3169, 3182, 3182, 3189, 3204, 3213, 3247, 3538
Zero-point energy: 217.3 kcal/mol
Entropy at 298.15 K (vibrations below 60 cm^-1 counted as 60): 600.4 J/(mol K)
Rotational constants (GHz): 0.397, 0.149, 0.121